# Computed conformers (isolated molecules, atoms numbered as in the SMILES, hydrogens last, ±0.1 kcal/mol)

## CO[C@@H]1CCC[C@@H]1N(C)[C@H]1[C@@H](/C=N/O)[C@@H](C)CC[C@@H]1NN

conformer: shape, ΔE (kcal/mol)
1: C1-O2-C3-C4 -78°; C6-C7-N8-C9 -172°; C7-N8-C10-C11 67°; C10-C11-C12-N13 65°; C12-N13-O14-H39 180°; N8 on C10 equatorial; C12 on C11 axial; C16 on C15 equatorial; N20 on C19 equatorial; hydrogen bond N20-H···N8 2.23 Å, 0.00
2: C1-O2-C3-C4 -80°; C6-C7-N8-C9 67°; C7-N8-C10-C11 139°; C10-C11-C12-N13 -120°; C12-N13-O14-H39 -179°; N8 on C10 equatorial; C12 on C11 axial; C16 on C15 equatorial; N20 on C19 equatorial, 1.62
3: C1-O2-C3-C4 -151°; C6-C7-N8-C9 -32°; C7-N8-C10-C11 78°; C10-C11-C12-N13 -135°; C12-N13-O14-H39 180°; N8 on C10 equatorial; C12 on C11 axial; C16 on C15 equatorial; N20 on C19 equatorial, 4.44
4: C1-O2-C3-C4 -80°; C6-C7-N8-C9 65°; C7-N8-C10-C11 134°; C10-C11-C12-N13 103°; C12-N13-O14-H39 -178°; N8 on C10 equatorial; C12 on C11 axial; C16 on C15 equatorial; N20 on C19 equatorial, 4.88
5: C1-O2-C3-C4 -82°; C6-C7-N8-C9 -49°; C7-N8-C10-C11 52°; C10-C11-C12-N13 146°; C12-N13-O14-H39 -179°; N8 on C10 axial; C12 on C11 equatorial; C16 on C15 axial; N20 on C19 axial, 5.33

## CO[C@@H]1CCC[C@@H]1N(C)[C@H]1[C@@H](/C=N\O)[C@H](C)CC[C@H]1NN

1: C1-O2-C3-C4 -83°; C6-C7-N8-C9 -32°; C7-N8-C10-C11 -52°; C10-C11-C12-N13 -77°; C12-N13-O14-H39 -178°; N8 on C10 axial; C12 on C11 equatorial; C16 on C15 equatorial; N20 on C19 equatorial, 0.00
2: C1-O2-C3-C4 -154°; C6-C7-N8-C9 -36°; C7-N8-C10-C11 82°; C10-C11-C12-N13 -89°; C12-N13-O14-H39 -178°; N8 on C10 axial; C12 on C11 equatorial; C16 on C15 equatorial; N20 on C19 equatorial, 2.36
3: C1-O2-C3-C4 -70°; C6-C7-N8-C9 80°; C7-N8-C10-C11 147°; C10-C11-C12-N13 95°; C12-N13-O14-H39 180°; N8 on C10 axial; C12 on C11 equatorial; C16 on C15 equatorial; N20 on C19 equatorial; hydrogen bond N20-H···O2 2.09 Å, 3.54